Enthalpies of homolysis (computed, isolated molecules, 298.15 K, some bonds left out, machine-learned potential, ±1.8 kJ/mol)

**NC(S)CC(=O)O**

bond: radicals formed, enthalpy of homolysis (kJ/mol)
C-N: [NH2] + O=C(O)C[CH]S, 348.1
C-S: N[CH]CC(=O)O + [SH], 285.9
C-C: N[CH]S + [CH2]C(=O)O, 324.4
C-C: [CH2]C(N)S + O=[C]O, 388.7
C-O: NC(S)C[C]=O + [OH], 458.7
N-H: [NH]C(S)CC(=O)O + [H], 421.4
C-H: N[C](S)CC(=O)O + [H], 371.1
S-H: NC([S])CC(=O)O + [H], 366.9
C-H: NC(S)[CH]C(=O)O + [H], 399.1
O-H: NC(S)CC([O])=O + [H], 462.5

**NC(S)Cc1cccs1**

C-N: [NH2] + S[CH]Cc1cccs1, 344.5
C-S: N[CH]Cc1cccs1 + [SH], 289.5
C-C: N[CH]S + [CH2]c1cccs1, 281.0
C-C: [CH2]C(N)S + [c]1cccs1, 454.6
N-H: [NH]C(S)Cc1cccs1 + [H], 421.5
C-H: N[C](S)Cc1cccs1 + [H], 373.2
S-H: NC([S])Cc1cccs1 + [H], 366.3
C-H: NC(S)[CH]c1cccs1 + [H], 361.7
C-H: NC(S)Cc1[c]ccs1 + [H], 483.0
C-H: NC(S)Cc1c[c]cs1 + [H], 482.9
C-H: NC(S)Cc1cc[c]s1 + [H], 492.4

**NCC(N)CBr**

C-N: [NH2] + [CH2]C(N)CBr, 364.8
C-C: [CH2]N + N[CH]CBr, 297.5
C-N: NC[CH]CBr + [NH2], 354.7
C-C: N[CH]CN + [CH2]Br, 347.0
C-Br: [CH2]C(N)CN + [Br], 301.5
N-H: [NH]CC(N)CBr + [H], 415.9
C-H: N[CH]C(N)CBr + [H], 388.1
N-H: [NH]C(CN)CBr + [H], 424.9
C-H: NCC(N)[CH]Br + [H], 416.8

**NCC(N)CC1CCC1**

C-N: [NH2] + [CH2]C(N)CC1CCC1, 361.8
C-C: [CH2]N + N[CH]CC1CCC1, 318.0
C-N: NC[CH]CC1CCC1 + [NH2], 363.3
C-C: N[CH]CN + [CH2]C1CCC1, 334.5
C-C: [CH2]C(N)CN + [CH]1CCC1, 374.5
N-H: [NH]CC(N)CC1CCC1 + [H], 411.8
C-H: N[CH]C(N)CC1CCC1 + [H], 385.9
C-H: NC[C](N)CC1CCC1 + [H], 383.2
N-H: [NH]C(CN)CC1CCC1 + [H], 419.3
C-H: NCC(N)[CH]C1CCC1 + [H], 409.9
C-H: NCC(N)C[C]1CCC1 + [H], 406.4
C-H: NCC(N)CC1[CH]CC1 + [H], 420.5
C-H: NCC(N)CC1C[CH]C1 + [H], 416.6

**NCC(N)CO**

C-N: [NH2] + [CH2]C(N)CO, 364.0
C-C: [CH2]N + N[CH]CO, 327.9
C-N: NC[CH]CO + [NH2], 371.6
C-C: N[CH]CN + [CH2]O, 340.8
C-O: [CH2]C(N)CN + [OH], 405.2
N-H: [NH]CC(N)CO + [H], 416.1
C-H: N[CH]C(N)CO + [H], 388.6
C-H: NC[C](N)CO + [H], 384.3
N-H: [NH]C(CN)CO + [H], 423.7
C-H: NCC(N)[CH]O + [H], 392.4
O-H: NCC(N)C[O] + [H], 443.5

**NCC(N)C[N+](=O)[O-]**

C-N: [NH2] + [CH2]C(N)C[N+](=O)[O-], 371.9
C-C: [CH2]N + N[CH]C[N+](=O)[O-], 313.0
C-N: NC[CH]C[N+](=O)[O-] + [NH2], 364.6
C-C: N[CH]CN + [CH2][N+](=O)[O-], 351.8
N-H: [NH]CC(N)C[N+](=O)[O-] + [H], 420.5
C-H: N[CH]C(N)C[N+](=O)[O-] + [H], 389.4
C-H: NC[C](N)C[N+](=O)[O-] + [H], 371.8
N-H: [NH]C(CN)C[N+](=O)[O-] + [H], 425.0
C-H: NCC(N)[CH][N+](=O)[O-] + [H], 413.7
C-N: [CH2]C(N)CN + O=[N+][O-], 264.2

**NCC(N)O**

C-N: [NH2] + [CH2]C(N)O, 372.7
C-C: [CH2]N + N[CH]O, 344.0
C-N: NC[CH]O + [NH2], 367.4
C-O: N[CH]CN + [OH], 397.1
N-H: [NH]CC(N)O + [H], 419.1
C-H: N[CH]C(N)O + [H], 394.8
C-H: NC[C](N)O + [H], 389.0
N-H: [NH]C(O)CN + [H], 426.5
O-H: NCC(N)[O] + [H], 445.4

**NCC(N)[N+](=O)[O-]**

C-N: [NH2] + [CH2]C(N)[N+](=O)[O-], 369.1
C-C: [CH2]N + N[CH][N+](=O)[O-], 297.0
C-N: NC[CH][N+](=O)[O-] + [NH2], 375.2
N-H: [NH]CC(N)[N+](=O)[O-] + [H], 421.9
C-H: N[CH]C(N)[N+](=O)[O-] + [H], 387.9
C-H: NC[C](N)[N+](=O)[O-] + [H], 354.7
N-H: [NH]C(CN)[N+](=O)[O-] + [H], 437.1
C-N: N[CH]CN + O=[N+][O-], 248.9